Calculated positions (Å) and forces (kcal/mol/Å, ±0.2), one bond to hydrogen stretched or pressed. Atoms in the order of the SMILES, hydrogens last

| molecule | bond | relaxed length (Å) | length (Å) | force on H, away from its neighbour (kcal/mol/Å) | energy above the relaxed shape (kcal/mol) |
| --- | --- | --- | --- | --- | --- |
| N=C(CN)c1ccc([N+](=O)[O-])cc1 | C6–H19 | 1.080 | 0.951 | 154.2 | 8.8 |
| O=C(O)CC=C=CCO | O3–H10 | 0.966 | 0.849 | 203.8 | 10.4 |
| FC(F)(F)Oc1ncccc1C1CCC1 | C10–H18 | 1.081 | 0.952 | 153.8 | 8.8 |
| COC(=O)[C@@H]1O[C@@H]1c1ccco1 | C5–H16 | 1.083 | 0.954 | 151.4 | 8.6 |
| COC/C=C/C=C/N | C1–H9 | 1.096 | 1.008 | 82.6 | 3.3 |
| C=C/C=C(/B(O)O)C(=O)Br | C1–H12 | 1.078 | 1.295 | -97.9 | 12.9 |

**N=C(CN)c1ccc([N+](=O)[O-])cc1**

N1: at (2.610, -0.494, -0.314); force (-1.2, 0.0, 0.3)
C2: at (1.623, 0.311, -0.285); force (0.4, -0.8, 0.1)
C3: at (1.766, 1.809, -0.491); force (-0.3, 0.0, 0.4)
N4: at (3.167, 2.192, -0.547); force (-0.1, 0.8, -0.8)
C5: at (0.260, -0.228, -0.036); force (-1.1, -3.0, 0.8)
C6: at (-0.881, 0.555, -0.222); force (-11.1, -141.0, 44.5)
C7: at (-2.148, 0.028, -0.006); force (-0.4, -2.5, 0.8)
C8: at (-2.253, -1.288, 0.405); force (-0.1, 0.1, 0.1)
N9: at (-3.588, -1.853, 0.637); force (-0.8, -0.1, 0.0)
O10: at (-4.553, -1.128, 0.438); force (0.5, -0.2, 0.2)
O11: at (-3.655, -3.014, 1.013); force (0.2, 0.4, -0.1)
C12: at (-1.140, -2.094, 0.606); force (-0.1, -0.2, -0.1)
C13: at (0.116, -1.557, 0.379); force (1.0, 0.0, -0.1)
H14: at (3.455, 0.044, -0.513); force (0.6, 0.4, -0.1)
H15: at (1.200, 2.324, 0.292); force (-0.2, 0.0, 0.0)
H16: at (1.295, 2.073, -1.440); force (-0.2, -0.1, -0.2)
H17: at (3.543, 2.324, 0.381); force (0.1, 0.0, 0.4)
H18: at (3.283, 3.063, -1.043); force (-0.1, -0.5, 0.2)
H19: at (-0.806, 1.459, -0.507); force (12.7, 146.6, -46.2)
H20: at (-3.041, 0.617, -0.152); force (0.5, -0.1, 0.0)
H21: at (-1.271, -3.114, 0.929); force (0.1, 0.3, -0.1)
H22: at (1.006, -2.152, 0.515); force (-0.3, 0.0, 0.0)

**O=C(O)CC=C=CCO**

O1: at (1.096, 0.750, -0.908); force (2.8, -1.3, 0.5)
C2: at (1.822, 0.199, -0.121); force (-3.1, -0.3, 5.3)
O3: at (3.057, -0.219, -0.455); force (-30.9, -49.4, 189.5)
C4: at (1.539, -0.071, 1.334); force (-1.1, -0.1, -0.5)
C5: at (0.084, -0.238, 1.681); force (-0.2, 0.0, -0.4)
C6: at (-0.842, -0.557, 0.813); force (0.5, 0.1, 0.5)
C7: at (-1.720, -0.775, -0.130); force (0.0, -0.3, 0.3)
C8: at (-2.285, 0.363, -0.940); force (0.4, -0.1, -0.5)
O9: at (-1.630, 0.456, -2.193); force (0.3, 0.3, 0.5)
H10: at (3.173, 0.001, -1.267); force (32.0, 50.8, -194.8)
H11: at (2.125, -0.938, 1.641); force (0.0, 0.1, -0.1)
H12: at (1.949, 0.780, 1.883); force (0.2, 0.2, -0.1)
H13: at (-0.183, -0.100, 2.721); force (-0.2, 0.0, 0.2)
H14: at (-1.977, -1.788, -0.417); force (0.1, 0.1, -0.1)
H15: at (-2.189, 1.292, -0.374); force (0.0, 0.2, 0.1)
H16: at (-3.338, 0.196, -1.157); force (-0.1, 0.0, -0.1)
H17: at (-0.700, 0.620, -1.999); force (-0.8, -0.2, -0.3)

**FC(F)(F)Oc1ncccc1C1CCC1**

F1: at (-0.591, 0.319, -3.673); force (0.3, 0.3, -0.2)
C2: at (-1.293, -0.529, -2.937); force (0.0, -0.3, -0.1)
F3: at (-2.578, -0.237, -3.064); force (-0.4, 0.1, 0.1)
F4: at (-1.100, -1.750, -3.419); force (0.0, -0.2, 0.1)
O5: at (-0.884, -0.566, -1.643); force (0.1, 0.1, -0.2)
C6: at (-0.902, 0.584, -0.874); force (-0.1, -0.1, -0.3)
N7: at (-1.424, 1.677, -1.369); force (0.5, -0.7, 0.3)
C8: at (-1.429, 2.759, -0.576); force (-0.5, 0.9, 0.3)
C9: at (-0.925, 2.748, 0.708); force (-0.3, -0.4, -2.2)
C10: at (-0.372, 1.564, 1.196); force (-55.8, 6.0, -137.2)
C11: at (-0.340, 0.431, 0.401); force (-1.2, -0.2, -3.3)
C12: at (0.250, -0.872, 0.834); force (0.1, 0.4, 0.5)
C13: at (1.106, -0.936, 2.118); force (-0.7, -0.1, 0.3)
C14: at (1.998, -1.978, 1.410); force (-0.3, 0.5, -0.3)
C15: at (1.464, -1.450, 0.062); force (0.3, 0.0, 0.3)
H16: at (-1.861, 3.653, -1.005); force (0.0, -0.1, -0.1)
H17: at (-0.955, 3.641, 1.315); force (0.0, -0.3, 0.0)
H18: at (-0.016, 1.528, 2.078); force (57.8, -5.7, 142.4)
H19: at (-0.531, -1.635, 0.873); force (-0.1, 0.0, 0.0)
H20: at (1.654, -0.005, 2.265); force (0.1, 0.3, 0.1)
H21: at (0.615, -1.214, 3.049); force (0.2, 0.1, -0.4)
H22: at (1.650, -2.991, 1.600); force (0.0, -0.2, 0.1)
H23: at (3.069, -1.927, 1.587); force (0.0, -0.2, 0.1)
H24: at (1.260, -2.162, -0.732); force (-0.1, -0.1, -0.3)
H25: at (2.088, -0.645, -0.325); force (0.0, 0.1, 0.0)

**COC(=O)[C@@H]1O[C@@H]1c1ccco1**

C1: at (2.534, 0.692, -2.093); force (-0.3, 0.1, -0.6)
O2: at (1.814, -0.469, -1.661); force (0.2, -0.7, 0.1)
C3: at (0.491, -0.287, -1.557); force (-3.0, 2.5, 1.3)
O4: at (-0.080, 0.738, -1.810); force (1.1, -0.5, -0.2)
C5: at (-0.150, -1.548, -1.074); force (-59.8, 126.0, 46.0)
O6: at (-1.564, -1.555, -1.029); force (-2.6, -0.4, 1.1)
C7: at (-0.878, -1.577, 0.214); force (-0.8, 1.4, -0.5)
C8: at (-1.040, -0.414, 1.096); force (0.5, -0.7, 0.8)
C9: at (-1.451, 0.866, 0.921); force (-0.6, 1.1, -0.3)
C10: at (-1.396, 1.476, 2.215); force (0.4, -0.9, 0.4)
C11: at (-0.958, 0.519, 3.068); force (-0.1, 0.1, -0.5)
O12: at (-0.737, -0.648, 2.406); force (0.1, -0.1, -0.2)
H13: at (3.575, 0.396, -2.122); force (0.5, -0.2, 0.1)
H14: at (2.383, 1.508, -1.392); force (0.0, 0.2, 0.2)
H15: at (2.192, 0.999, -3.077); force (0.1, 0.1, 0.1)
H16: at (0.262, -2.353, -1.377); force (64.5, -128.4, -47.7)
H17: at (-0.896, -2.528, 0.735); force (0.1, 0.0, -0.1)
H18: at (-1.746, 1.306, -0.014); force (0.0, -0.1, -0.1)
H19: at (-1.651, 2.488, 2.472); force (-0.2, 0.4, 0.0)
H20: at (-0.761, 0.501, 4.124); force (0.0, 0.1, 0.0)

**COC/C=C/C=C/N**

C1: at (-0.645, 0.447, 3.002); force (-27.6, -72.0, 3.0)
O2: at (-1.919, 0.422, 2.399); force (-3.1, -1.1, -1.1)
C3: at (-1.881, 0.850, 1.046); force (1.0, -0.1, 0.3)
C4: at (-1.173, -0.114, 0.150); force (0.0, -0.1, 0.1)
C5: at (-0.080, 0.199, -0.562); force (0.3, 0.3, 0.1)
C6: at (0.625, -0.707, -1.442); force (-0.5, -0.4, 0.3)
C7: at (1.721, -0.339, -2.127); force (0.2, -0.4, -0.7)
N8: at (2.503, -1.177, -2.909); force (-0.1, -0.5, 0.2)
H9: at (-0.257, 1.377, 2.984); force (31.2, 76.5, -1.8)
H10: at (-0.776, 0.136, 4.035); force (-0.4, -1.6, -0.2)
H11: at (0.053, -0.231, 2.507); force (-0.4, -2.0, 0.2)
H12: at (-2.924, 0.952, 0.754); force (-0.6, 0.2, 0.0)
H13: at (-1.406, 1.837, 0.979); force (-0.1, 0.0, -0.4)
H14: at (-1.578, -1.119, 0.102); force (0.0, 0.2, 0.0)
H15: at (0.317, 1.209, -0.486); force (-0.2, -0.3, 0.0)
H16: at (0.249, -1.721, -1.532); force (0.2, 0.3, 0.0)
H17: at (2.097, 0.672, -2.041); force (0.1, 0.1, 0.2)
H18: at (2.065, -2.041, -3.181); force (0.1, 0.5, 0.1)
H19: at (2.975, -0.733, -3.676); force (-0.1, 0.3, -0.1)

**C=C/C=C(/B(O)O)C(=O)Br**

C1: at (-2.211, -1.608, 1.548); force (-57.3, -67.2, -4.1)
C2: at (-1.454, -1.287, 0.491); force (-3.6, -5.1, -2.4)
C3: at (-0.504, -0.194, 0.539); force (-0.1, 0.5, 1.8)
C4: at (0.326, 0.197, -0.452); force (-0.1, -0.4, -0.5)
B5: at (1.306, 1.400, -0.265); force (0.3, 0.5, 0.1)
O6: at (1.425, 1.912, 0.993); force (0.2, 0.0, -0.2)
O7: at (1.934, 1.880, -1.373); force (0.1, 0.2, 0.3)
C8: at (0.290, -0.528, -1.742); force (0.3, 0.2, 0.0)
O9: at (-0.603, -0.641, -2.510); force (-0.1, -0.1, 0.0)
Br10: at (2.005, -1.442, -2.098); force (-0.1, 0.1, 0.1)
H11: at (-2.135, -1.054, 2.475); force (-3.1, -2.9, 1.1)
H12: at (-3.056, -2.588, 1.501); force (63.8, 74.2, 3.6)
H13: at (-1.549, -1.848, -0.431); force (0.4, 0.6, 0.3)
H14: at (-0.437, 0.346, 1.477); force (-0.1, 0.2, -0.1)
H15: at (1.988, 2.683, 1.072); force (-0.2, -0.2, -0.1)
H16: at (2.536, 2.611, -1.234); force (-0.4, -0.4, -0.1)